Calculated reaction thermochemistry (gas phase, 298.15 K, machine-learned potential, ±2 kJ/mol):

| reaction | type | heat of reaction (kJ/mol) | Gibbs energy of reaction (kJ/mol) |
| --- | --- | --- | --- |
| C#CCCOC=CSC + 1,3-butadiene (C=CC=C) -> C#CCCOC1CC=CCC1SC | Diels-Alder reaction with 1,3-butadiene | -162 | -101 |
| C#CCCOC=CSC + hydrogen chloride (Cl) -> C#CCCOCC(Cl)SC | addition of hydrogen chloride to the C=C bond | -43 | 0 |
| C1CCNSCC1 + chlorine (ClCl) -> ClC1CCCSNC1 + hydrogen chloride (Cl) | chlorination of a saturated carbon | -132 | -131 |
| C1CCNSCC1 + chlorine (ClCl) -> ClC1CCCCNS1 + hydrogen chloride (Cl) | chlorination of a saturated carbon | -128 | -127 |
| C=CC1CCC(F)C1 + methane (C) -> ethylene (C=C) + CC1CCC(F)C1 | exchange of groups with methane | 22 | 19 |
| C=CC1CCC(F)C1 + hydrogen ([H][H]) -> CCC1CCC(F)C1 | hydrogenation of the C=C bond | -125 | -88 |
| CC(CC(=O)O)C(N)=O + chlorine (ClCl) -> CC(C(N)=O)C(Cl)C(=O)O + hydrogen chloride (Cl) | chlorination of a saturated carbon | -104 | -103 |
| CC(CC(=O)O)C(N)=O + methane (C) -> CCC(C)C(N)=O + formic acid (O=CO) | exchange of groups with methane | 47 | 34 |
| C=CC1CC1C(=C)C + hydrogen ([H][H]) -> C=CC(C)CC(=C)C | opening of the three-membered ring with hydrogen | -143 | -111 |
| C=CC1CC1C(=C)C + hydrogen ([H][H]) -> C=C(C)C1CC1CC | hydrogenation of the C=C bond | -123 | -88 |
| O=C(O)CNC[N+](=O)[O-] + chlorine (ClCl) -> O=C(O)C(Cl)NC[N+](=O)[O-] + hydrogen chloride (Cl) | chlorination of a saturated carbon | -114 | -112 |
| O=C(O)CNC[N+](=O)[O-] + 3 hydrogen ([H][H]) -> NCNCC(=O)O + 2 water (O) | reduction of the nitro group with hydrogen | -432 | -417 |